Computed reaction enthalpies from bond strengths (isolated molecules, 298.15 K, bond dissociation enthalpies in kJ/mol, from a machine-learned potential, ±2 kJ/mol)

C#CC1CCC(=O)C(OC(C)=O)C1 + F (hydrogen fluoride) -> C#CC1CCC(=O)C(F)C1 + CC(=O)O (acetic acid): ΔH 21 kJ/mol
  broken: C-O in C#CC1CCC(=O)C(OC(C)=O)C1 339, F-H in F (hydrogen fluoride) 570
  formed: C-F in C#CC1CCC(=O)C(F)C1 431, O-H in CC(=O)O (acetic acid) 457

C#CC1CCC(=O)C(S(C)(=O)=O)C1 + ClCl (chlorine) -> C#CC1CCC(=O)C(S(=O)(=O)CCl)C1 + Cl (hydrogen chloride): ΔH -94 kJ/mol
  broken: C-H in C#CC1CCC(=O)C(S(C)(=O)=O)C1 438, Cl-Cl in ClCl (chlorine) 242
  formed: C-Cl in C#CC1CCC(=O)C(S(=O)(=O)CCl)C1 343, H-Cl in Cl (hydrogen chloride) 431